Geometry (calculated, isolated molecules, Å, at the energy minimum)

C[C@@]12CSC[C@@]1(S(=O)(=O)Nc1nnno1)C[C@H](C(F)(F)F)C2, C10H13F3N4O3S2:

35
C[C@@]12CSC[C@@]1(S(=O)(=O)Nc1nnno1)C[C@H](C(F)(F)F)C2 C10H13F3N4O3S2
C 1.78 -1.03 -1.73
C 1.04 0.19 -1.14
C 0.31 0.84 -2.31
S -1.19 -0.22 -2.52
C -0.95 -1.16 -0.96
C -0.05 -0.27 -0.13
S -1.07 1.15 0.57
O -0.68 2.38 -0.04
O -1.11 1.00 1.98
N -2.64 0.94 0.05
C -3.54 0.05 0.55
N -4.63 -0.30 -0.08
N -5.22 -1.18 0.79
N -4.56 -1.38 1.82
O -3.37 -0.54 1.71
C 0.79 -0.82 1.04
C 2.14 -0.03 0.96
C 2.51 0.67 2.24
F 2.56 -0.20 3.27
F 1.65 1.63 2.58
F 3.71 1.24 2.14
C 2.02 0.94 -0.24
H 2.66 -0.65 -2.25
H 1.17 -1.56 -2.45
H 2.12 -1.73 -0.97
H 0.00 1.86 -2.11
H 0.89 0.79 -3.22
H -1.93 -1.38 -0.54
H -0.45 -2.10 -1.16
H -2.79 1.17 -0.92
H 0.97 -1.88 0.88
H 0.30 -0.71 2.00
H 2.95 -0.73 0.79
H 2.98 1.11 -0.71
H 1.62 1.90 0.08

Rotational constants (GHz): 0.408, 0.195, 0.157

N=C(N)CCc1ccccc1, C9H12N2:

23
N=C(N)CCc1ccccc1 C9H12N2
N -1.63 -0.32 2.77
C -1.04 -0.89 1.79
N 0.27 -1.29 1.92
C -1.67 -1.20 0.46
C -1.61 0.00 -0.50
C -0.20 0.42 -0.81
C 0.39 1.50 -0.14
C 1.71 1.84 -0.38
C 2.47 1.10 -1.28
C 1.90 0.03 -1.95
C 0.57 -0.31 -1.71
H -2.61 -0.16 2.55
H 0.82 -1.29 1.08
H 0.74 -0.88 2.72
H -2.71 -1.48 0.62
H -1.17 -2.06 0.00
H -2.13 -0.27 -1.42
H -2.16 0.84 -0.05
H -0.20 2.06 0.57
H 2.15 2.68 0.14
H 3.50 1.37 -1.47
H 2.48 -0.55 -2.66
H 0.12 -1.15 -2.24

Rotational constants (GHz): 2.088, 0.742, 0.687

Nc1cc(CCC[C@@H]2C[C@@H]3CCCCOC[C@@H]23)ncn1, C16H25N3O:

45
Nc1cc(CCC[C@@H]2C[C@@H]3CCCCOC[C@@H]23)ncn1 C16H25N3O
N -1.33 -5.11 -2.57
C -1.14 -3.81 -2.94
C -2.06 -2.81 -2.62
C -1.79 -1.53 -3.08
C -2.69 -0.37 -2.77
C -1.96 0.72 -1.99
C -1.46 0.25 -0.63
C -0.68 1.31 0.10
C 0.68 1.76 -0.49
C 1.24 1.84 0.95
C 2.67 1.40 1.17
C 3.20 1.57 2.58
C 2.49 0.77 3.67
C 1.18 1.36 4.22
O 0.00 0.66 3.84
C -0.65 1.17 2.70
C 0.07 0.93 1.40
N -0.70 -1.26 -3.81
C 0.10 -2.28 -4.05
N -0.04 -3.55 -3.66
H -0.52 -5.70 -2.64
H -1.95 -5.29 -1.80
H -2.95 -3.02 -2.04
H -3.05 0.04 -3.71
H -3.56 -0.72 -2.21
H -2.63 1.57 -1.85
H -1.12 1.06 -2.58
H -0.82 -0.63 -0.76
H -2.31 -0.08 -0.02
H -1.31 2.19 0.29
H 1.14 0.94 -1.04
H 0.71 2.66 -1.10
H 1.08 2.85 1.35
H 2.76 0.35 0.87
H 3.31 1.97 0.49
H 3.18 2.63 2.86
H 4.25 1.28 2.58
H 3.18 0.66 4.51
H 2.28 -0.25 3.32
H 1.20 1.31 5.31
H 1.09 2.42 3.94
H -1.62 0.67 2.68
H -0.83 2.25 2.82
H 0.38 -0.12 1.34
H 0.99 -2.08 -4.64

Rotational constants (GHz): 0.573, 0.141, 0.136

NC(=O)N1CCNCC1, C5H11N3O:

20
NC(=O)N1CCNCC1 C5H11N3O
N -2.36 0.14 -1.65
C -1.50 -0.81 -1.11
O -1.58 -1.99 -1.42
N -0.52 -0.33 -0.27
C -0.43 1.05 0.16
C 1.03 1.44 0.33
N 1.67 0.51 1.25
C 1.65 -0.84 0.69
C 0.21 -1.29 0.53
H -3.12 -0.32 -2.13
H -2.65 0.89 -1.05
H -0.95 1.19 1.11
H -0.87 1.70 -0.60
H 1.09 2.44 0.74
H 1.50 1.43 -0.66
H 2.62 0.80 1.43
H 2.17 -1.51 1.37
H 2.15 -0.88 -0.29
H -0.24 -1.36 1.53
H 0.15 -2.25 0.04

Rotational constants (GHz): 3.314, 1.205, 0.934